Calculated conformers (isolated molecules, atoms numbered as in the SMILES, hydrogens last, ±0.4 kJ/mol):

C=C(C)[C@](O)(C#N)CC1CCC1:

conformer: shape, energy above the lowest (kJ/mol)
1: C1-C2-C4-O5 118°; C2-C4-O5-H18 -59°; C2-C4-C8-C9 56°; C4-C8-C9-C10 73°, 0.0
2: C1-C2-C4-O5 -10°; C2-C4-O5-H18 -57°; C2-C4-C8-C9 -59°; C4-C8-C9-C10 -173°, 3.6
3: C1-C2-C4-O5 116°; C2-C4-O5-H18 -59°; C2-C4-C8-C9 56°; C4-C8-C9-C10 -177°, 6.3
4: C1-C2-C4-O5 -7°; C2-C4-O5-H18 -179°; C2-C4-C8-C9 -58°; C4-C8-C9-C10 -167°, 7.4
5: C1-C2-C4-O5 -35°; C2-C4-O5-H18 -48°; C2-C4-C8-C9 56°; C4-C8-C9-C10 -83°, 7.7

COC(=O)c1ccsc1:

1: C1-O2-C3-O4 0°; O2-C3-C5-C6 180°, 0.0
2: C1-O2-C3-O4 0°; O2-C3-C5-C6 0°, 0.7

C#C/C(C)=C\c1ccco1:

1: C3-C5-C6-C7 0°, 0.0
2: C3-C5-C6-C7 180°, 6.4

O/N=C(\Cl)n1nc(CCl)nc1OC(F)(F)F:

1: H17-O1-N2-C3 180°; N2-C3-N5-N6 -130°; N6-C7-C8-Cl9 -106°; N10-C11-O12-C13 -2°; C11-O12-C13-F14 -60°, 0.0
2: H17-O1-N2-C3 -180°; N2-C3-N5-N6 130°; N6-C7-C8-Cl9 -105°; N10-C11-O12-C13 -3°; C11-O12-C13-F14 62°, 0.1
3: H17-O1-N2-C3 -1°; N2-C3-N5-N6 -128°; N6-C7-C8-Cl9 -106°; N10-C11-O12-C13 -2°; C11-O12-C13-F14 -179°, 10.1
4: H17-O1-N2-C3 180°; N2-C3-N5-N6 1°; N6-C7-C8-Cl9 106°; N10-C11-O12-C13 -1°; C11-O12-C13-F14 -61°, 16.1